Calculated geometry and vibrations (isolated molecules, Å, at the energy minimum)

CCCSC(=O)CC1CCC1, C9H16OS:

27
CCCSC(=O)CC1CCC1 C9H16OS
C -1.5468 4.0654 1.1877
C -2.0861 3.0210 0.2229
C -1.0074 2.4232 -0.6691
S 0.1953 1.4182 0.2310
C -0.6737 -0.1271 0.2421
O -1.7627 -0.2792 -0.2584
C 0.1035 -1.2490 0.8870
C 0.5839 -2.2267 -0.1720
C 1.6989 -1.7847 -1.1470
C 2.2706 -3.2169 -1.0596
C 1.4965 -3.3927 0.2655
H -0.7878 3.6381 1.8425
H -2.3405 4.4694 1.8136
H -1.0931 4.8952 0.6443
H -2.8398 3.4727 -0.4263
H -2.5810 2.2141 0.7636
H -1.4395 1.7718 -1.4265
H -0.4284 3.2040 -1.1625
H 0.9550 -0.8511 1.4422
H -0.5669 -1.7511 1.5867
H -0.2726 -2.6064 -0.7301
H 2.3638 -1.0645 -0.6682
H 1.4055 -1.4020 -2.1217
H 3.3512 -3.3318 -1.0354
H 1.8613 -3.8537 -1.8418
H 2.1097 -3.1019 1.1194
H 1.0310 -4.3543 0.4704

Harmonic vibrations (cm^-1): 21, 44, 50, 62, 112, 130, 166, 209, 228, 266, 325, 385, 392, 422, 508, 566, 634, 679, 732, 771, 794, 802, 843, 894, 907, 917, 938, 970, 982, 1028, 1058, 1074, 1085, 1113, 1126, 1158, 1200, 1224, 1249, 1258, 1262, 1269, 1275, 1280, 1302, 1324, 1332, 1378, 1386, 1418, 1451, 1478, 1483, 1491, 1494, 1508, 1515, 1517, 1738, 3035, 3038, 3041, 3053, 3055, 3060, 3071, 3072, 3086, 3099, 3112, 3116, 3120, 3121, 3125, 3135
Zero-point energy: 148.1 kcal/mol
Entropy at 298.15 K (vibrations below 60 cm^-1 counted as 60): 473.8 J/(mol K)
Rotational constants (GHz): 2.701, 0.392, 0.380

CCCSC(=O)CCC(C)=O, C8H14O2S:

25
CCCSC(=O)CCC(C)=O C8H14O2S
C 3.8644 -0.1702 -1.8022
C 3.0233 -0.6024 -0.6090
C 1.8309 -1.4329 -1.0547
S 0.7713 -1.9649 0.3058
C -0.1455 -0.4736 0.5548
O 0.0021 0.5169 -0.1223
C -1.1195 -0.5502 1.7118
C -2.0967 0.6068 1.6720
C -3.0051 0.5419 0.4602
C -3.7255 1.8113 0.0984
O -3.1377 -0.4813 -0.1731
H 4.2394 -1.0346 -2.3510
H 3.2751 0.4339 -2.4919
H 4.7209 0.4220 -1.4849
H 3.6263 -1.1847 0.0892
H 2.6594 0.2729 -0.0713
H 1.2027 -0.8738 -1.7469
H 2.1526 -2.3520 -1.5448
H -1.6411 -1.5053 1.6653
H -0.5369 -0.5369 2.6347
H -2.7352 0.5973 2.5591
H -1.5723 1.5622 1.6699
H -4.4859 1.6113 -0.6495
H -4.1704 2.2683 0.9819
H -2.9967 2.5178 -0.3014

Harmonic vibrations (cm^-1): 13, 39, 48, 62, 88, 108, 133, 191, 236, 241, 258, 279, 304, 375, 439, 465, 496, 515, 606, 710, 730, 756, 769, 852, 876, 918, 943, 981, 1014, 1037, 1061, 1093, 1098, 1124, 1192, 1219, 1253, 1261, 1275, 1333, 1372, 1377, 1389, 1411, 1416, 1448, 1456, 1457, 1475, 1486, 1497, 1508, 1513, 1734, 1779, 3036, 3042, 3046, 3048, 3060, 3061, 3089, 3099, 3111, 3114, 3116, 3120, 3125, 3165
Zero-point energy: 131.4 kcal/mol
Entropy at 298.15 K (vibrations below 60 cm^-1 counted as 60): 492.6 J/(mol K)
Rotational constants (GHz): 1.925, 0.424, 0.392

CCCSC(=O)CCCO, C7H14O2S:

24
CCCSC(=O)CCCO C7H14O2S
C -3.2083 1.4808 1.0746
C -1.6998 1.3530 0.9139
C -1.2484 1.8609 -0.4462
S 0.5358 1.7426 -0.6917
C 0.6620 0.0362 -1.1164
O -0.3041 -0.6897 -1.2353
C 2.0772 -0.4583 -1.2694
C 2.5726 -1.1369 0.0163
C 1.6002 -2.1754 0.5634
O 1.1733 -3.0968 -0.4216
H -3.7300 0.9088 0.3076
H -3.5306 1.1108 2.0462
H -3.5239 2.5209 0.9902
H -1.1867 1.9149 1.6956
H -1.3997 0.3097 1.0155
H -1.4917 2.9154 -0.5753
H -1.7175 1.2947 -1.2497
H 2.0748 -1.1817 -2.0836
H 2.7384 0.3662 -1.5340
H 3.5266 -1.6137 -0.2092
H 2.7530 -0.3848 0.7875
H 0.7383 -1.6777 1.0168
H 2.0915 -2.7532 1.3445
H 0.4972 -2.6469 -0.9399

Harmonic vibrations (cm^-1): 31, 55, 67, 96, 111, 166, 205, 234, 246, 260, 315, 318, 409, 493, 520, 543, 615, 702, 730, 755, 809, 854, 866, 917, 955, 1034, 1050, 1061, 1093, 1100, 1122, 1129, 1200, 1233, 1260, 1274, 1302, 1334, 1341, 1376, 1385, 1415, 1417, 1433, 1456, 1482, 1493, 1497, 1508, 1513, 1516, 1712, 3023, 3037, 3043, 3048, 3063, 3064, 3088, 3092, 3103, 3112, 3122, 3122, 3126, 3771
Zero-point energy: 129.8 kcal/mol
Entropy at 298.15 K (vibrations below 60 cm^-1 counted as 60): 460.2 J/(mol K)
Rotational constants (GHz): 1.723, 0.621, 0.526